# Isomers, computed (gas phase, 298.15 K)

## C10H18Si2 (±0.5 kcal/mol)

| isomer | relative enthalpy (kcal/mol) |
| --- | --- |
| C[Si](C)(C)Cc1cccc([SiH3])c1 | 1.4 |
| C[Si](C)(C)[C@H]([SiH3])c1ccccc1 | 0.0 |

## C14H22N4O3S2 (±0.3 kcal/mol)

| isomer | relative enthalpy (kcal/mol) |
| --- | --- |
| Nc1cncc(S(=O)(=O)N[C@H](O)[C@@H]2CC[C@H]3CCSC[C@H]3C2)n1 | 4.3 |
| Nc1cncc(S(=O)(=O)N[C@H](O)[C@H]2CC[C@H]3CCSC[C@H]3C2)n1 | 7.6 |
| Nc1cncc(S(=O)(=O)N[C@H](O)[C@H]2CC[C@@H]3CCSC[C@@H]3C2)n1 | 4.3 |
| Nc1cncc(S(=O)(=O)N[C@H](O)[C@H]2CC[C@@H]3CCSC[C@H]3C2)n1 | 0.0 |

## C10H18N3O3PS (±0.8 kcal/mol)

| isomer | relative enthalpy (kcal/mol) |
| --- | --- |
| CP(C)[C@](O)(Oc1nnno1)SC1CCCCC1 | 5.6 |
| CN(C)c1cnc(S(C)(=O)=O)cc1NOP(C)C | 0.0 |

## C7H7F3O3 (±0.2 kcal/mol)

| isomer | relative enthalpy (kcal/mol) |
| --- | --- |
| O=C(O)[C@H]1CC[C@H](C(F)(F)F)C1=O | 0.0 |
| O=C(O)[C@H]1CC[C@@H](C(F)(F)F)C1=O | 0.5 |

## C11H11NO (±0.2 kcal/mol)

| isomer | relative enthalpy (kcal/mol) |
| --- | --- |
| CO[C@H]1C[C@@H]1c1ccc(C#N)cc1 | 0.0 |
| CO[C@H]1C[C@H]1c1ccc(C#N)cc1 | 0.3 |

## C14H14N6S (±0.9 kcal/mol)

| isomer | relative enthalpy (kcal/mol) |
| --- | --- |
| NNc1nc(/N=C/c2cccc3ccccc23)sc1NN | 0.0 |
| C#Cc1[nH]c(C#N)c2c1S[C@H](Cc1ncn[nH]1)[C@H]2N(C)C | 11.1 |

## C8H17N3O4S3 (±0.3 kcal/mol)

| isomer | relative enthalpy (kcal/mol) |
| --- | --- |
| CS[C@H]1CC[C@@H](S(=O)(=O)N[C@H]2C[C@@H]2S(N)(=O)=O)N1 | 0.1 |
| CS[C@H]1CC[C@H](S(=O)(=O)N[C@@H]2C[C@H]2S(N)(=O)=O)N1 | 1.5 |
| CS[C@H]1CC[C@H](S(=O)(=O)N[C@H]2C[C@H]2S(N)(=O)=O)N1 | 0.0 |
| CS[C@H]1CC[C@H](S(=O)(=O)N[C@H]2C[C@@H]2S(N)(=O)=O)N1 | 0.3 |

## C16H17F (±0.3 kcal/mol)

| isomer | relative enthalpy (kcal/mol) |
| --- | --- |
| C=C[C@H](C#CC)C[C@@H](C=C)c1ccc(F)cc1 | 0.4 |
| C=C[C@H](C#CC)C[C@H](C=C)c1ccc(F)cc1 | 0.0 |